# Boat cut from magnesium oxide, Mg15O15, calculated

Root-mean-square spreads of the atoms along three axes (Å): as cut 3.0 × 2.2 × 1.0, relaxed 2.8 × 1.6 × 1.0

Energy released: 24.7 eV, ±2%

# Stick-man cut from silver, Ag38

Root-mean-square spreads of the atoms along three axes (Å): as cut 6.2 × 2.7 × 1.1, relaxed 3.7 × 2.0 × 1.7

Energy released: 14.8 eV, error not measured

As cut (Å):
Ag -6.11 -2.02 4.04
Ag -6.09 0.01 6.13
Ag -4.06 -2.03 -6.07
Ag -4.02 -0.01 -8.11
Ag -4.04 0.02 -4.05
Ag -4.07 0.01 4.09
Ag -2.05 -2.02 -4.06
Ag -2.08 -2.00 -0.01
Ag -2.04 -2.01 4.06
Ag -2.03 -2.06 8.12
Ag -2.02 0.03 -6.10
Ag -1.99 0.00 -2.03
Ag -2.02 0.01 2.05
Ag -2.04 -0.02 6.08
Ag -2.03 -0.01 10.13
Ag -2.05 2.03 8.11
Ag 0.03 -2.01 -2.05
Ag -0.01 -2.03 2.01
Ag 0.01 -2.04 6.11
Ag 0.01 -2.01 10.13
Ag 0.01 0.01 -4.08
Ag 0.05 0.01 -0.01
Ag -0.01 -0.02 4.06
Ag 0.03 0.04 8.10
Ag -0.01 -0.02 12.16
Ag 0.02 2.04 10.14
Ag 2.06 -2.03 -8.13
Ag 2.05 -2.03 -4.05
Ag 2.04 -2.04 8.10
Ag 2.03 0.00 -6.09
Ag 2.02 0.01 -2.04
Ag 2.01 0.01 6.09
Ag 2.03 -0.00 10.16
Ag 4.05 -2.03 -6.12
Ag 4.06 -2.05 6.06
Ag 4.08 0.03 -8.10
Ag 4.02 -0.02 -4.05
Ag 4.06 -0.06 8.13

Relaxed (Å):
Ag -4.61 -2.04 3.38
Ag -4.56 -0.61 5.74
Ag -2.33 -1.15 -4.01
Ag -0.23 -2.17 -2.61
Ag -2.11 2.27 -2.29
Ag -4.27 0.76 3.30
Ag -2.10 -0.41 -1.39
Ag -1.41 -2.80 -0.08
Ag -2.29 -3.31 2.60
Ag -3.10 -3.11 5.58
Ag -0.35 0.60 -3.40
Ag -1.83 1.74 0.38
Ag -2.40 -0.73 1.51
Ag -2.24 -0.90 4.27
Ag -2.22 -0.80 7.16
Ag -2.65 1.51 5.62
Ag 0.17 -0.51 0.34
Ag 0.39 -3.14 2.03
Ag -0.43 -3.11 4.64
Ag -0.83 -3.14 7.32
Ag 0.46 1.91 -1.08
Ag 0.66 1.93 1.79
Ag -1.71 1.59 3.06
Ag 0.40 1.70 4.75
Ag 0.06 -0.93 8.71
Ag -0.53 1.42 7.36
Ag 1.46 -1.01 -4.64
Ag 1.41 -2.90 -0.48
Ag 2.14 -2.16 4.25
Ag 1.85 -0.29 -2.00
Ag 2.73 0.86 0.35
Ag 0.20 -0.59 3.16
Ag 0.37 -0.83 5.98
Ag 2.51 -2.88 -2.93
Ag 2.61 -1.56 1.61
Ag 4.06 -0.67 -3.51
Ag 3.95 -1.50 -0.83
Ag 2.65 0.64 3.27

# Tree cut from diamond, C17H22, heated, 1.5 ps at each temperature

temperature (K),bonds left from before heating,pieces,outcome
300,100%,1,holds its shape
700,100%,1,holds its shape
1100,100%,1,holds its shape
1600,100%,1,holds its shape
2200,100%,1,holds its shape